Relaxed molecules, computed positions (Å). Atoms in the order of the SMILES, hydrogens last

C[Si](C)(C)[C@@H]1CC[C@H](Cl)CC1

Angles: C1–Si2–C3 109°, C1–Si2–C4 109°, C1–Si2–C5 109°, C3–Si2–C4 109°, C3–Si2–C5 110°, C4–Si2–C5 110°, Si2–C5–C6 113°, Si2–C5–C11 112°, C6–C5–C11 110°, C5–C6–C7 112°, C6–C7–C8 112°, C7–C8–Cl9 110°, C7–C8–C10 112°, Cl9–C8–C10 110°, C8–C10–C11 112°, C5–C11–C10 112°

C8 [C@H]: H26, Cl9, C10 anticlockwise seen from C7

atom  x (Å)  y (Å)  z (Å)
C1    -2.87  0.38   0.80
Si2   -1.58  0.12   -0.54
C3    -1.35  1.71   -1.50
C4    -2.15  -1.23  -1.70
C5    0.04   -0.39  0.27
C6    0.55   0.64   1.28
C7    1.85   0.20   1.94
C8    2.93   -0.13  0.93
Cl9   3.48   1.38   0.11
C10   2.44   -1.13  -0.11
C11   1.14   -0.68  -0.77
H12   -3.84  0.62   0.36
H13   -2.99  -0.52  1.40
H14   -2.60  1.20   1.46
H15   -2.29  2.02   -1.96
H16   -1.02  2.52   -0.85
H17   -0.61  1.59   -2.29
H18   -3.12  -1.00  -2.12
H19   -1.45  -1.37  -2.52
H20   -2.24  -2.19  -1.17
H21   -0.16  -1.32  0.81
H22   -0.20  0.82   2.06
H23   0.71   1.60   0.78
H24   1.67   -0.70  2.53
H25   2.22   0.97   2.63
H26   3.82   -0.51  1.43
H27   2.27   -2.08  0.41
H28   3.22   -1.29  -0.85
H29   0.81   -1.45  -1.47
H30   1.33   0.22   -1.36

C[Si](C)(C)CC(=O)OC(=O)Cc1ccco1

Angles: C1–Si2–C3 111°, C1–Si2–C4 111°, C1–Si2–C5 109°, C3–Si2–C4 110°, C3–Si2–C5 106°, C4–Si2–C5 110°, Si2–C5–C6 112°, C5–C6–O7 127°, C5–C6–O8 110°, O7–C6–O8 123°, C6–O8–C9 118°, O8–C9–O10 123°, O8–C9–C11 110°, O10–C9–C11 127°, C9–C11–C12 110°, C11–C12–C13 134°, C11–C12–O16 116°, C13–C12–O16 110°, C12–C13–C14 106°, C13–C14–C15 106°, C14–C15–O16 111°, C12–O16–C15 106°

atom  x (Å)  y (Å)  z (Å)
C1    -1.14  -0.70  -2.11
Si2   -1.68  -1.05  -0.37
C3    -3.35  -1.89  -0.34
C4    -1.72  0.52   0.64
C5    -0.45  -2.28  0.41
C6    0.94   -1.77  0.36
O7    1.73   -1.92  -0.52
O8    1.18   -0.95  1.45
C9    2.47   -0.47  1.64
O10   3.42   -1.18  1.68
C11   2.45   1.02   1.86
C12   1.95   1.71   0.64
C13   2.03   1.44   -0.68
C14   1.34   2.50   -1.35
C15   0.89   3.33   -0.38
O16   1.25   2.87   0.85
H17   -1.83  -0.01  -2.60
H18   -0.15  -0.24  -2.12
H19   -1.09  -1.61  -2.71
H20   -4.11  -1.24  -0.77
H21   -3.34  -2.81  -0.92
H22   -3.65  -2.13  0.67
H23   -2.48  1.19   0.25
H24   -0.76  1.03   0.59
H25   -1.95  0.31   1.68
H26   -0.49  -3.21  -0.17
H27   -0.75  -2.47  1.43
H28   1.78   1.23   2.69
H29   3.46   1.33   2.14
H30   2.52   0.58   -1.12
H31   1.19   2.62   -2.41
H32   0.33   4.24   -0.39